Reaction enthalpies from bond strengths, calculated (gas phase, 298.15 K, bond dissociation enthalpies in kJ/mol, ±2 kJ/mol)

CC(N)c1ccncc1 + methane (C) → Cc1ccncc1 + ethylamine (CCN)
Broken: C-C in CC(N)c1ccncc1 400.2, C-H in methane (C) 438.0
Formed: C-C in Cc1ccncc1 432.1, C-H in ethylamine (CCN) 383.8
ΔH = 838.2 - 815.9 = 22.3 kJ/mol